## Computed isomers of C5H9BrOSi (gas phase, 298.15 K, from a machine-learned potential, ±0.8 kJ/mol)

| isomer | ΔH relative to the lowest isomer listed (kJ/mol) |
| --- | --- |
| O=C1[C@H]([SiH3])CC[C@H]1Br | 0 |
| O=C1[C@@H](Br)CC[C@H]1[SiH3] | 0 |